## Calculated reaction thermochemistry (gas phase, 298.15 K, ±4 kJ/mol)

reaction	ΔH (kJ/mol)	Gibbs energy of reaction (kJ/mol)
N#CC1CCCC(OCCC(F)F)C1 + chlorine (ClCl) = N#CC1CCCC(OCC(Cl)C(F)F)C1 + hydrogen chloride (Cl)	-106.3	-103.7
N#CC1CCCC(OCCC(F)F)C1 + chlorine (ClCl) = N#CC1CCCC(Cl)(OCCC(F)F)C1 + hydrogen chloride (Cl)	-143.7	-139.7